## Torsional profiles (computed, isolated molecules, the rest relaxed at each angle, atoms numbered as in the SMILES, hydrogens last, ±0.1 kcal/mol)

### C1=CC=CC([C@@H]2CO2)C=C1

| C4-C5-C6-C7 angle (degrees) | torsional energy (kcal/mol) |
| --- | --- |
| 0 | 2.6 |
| 30 | 0.9 |
| 60 | 1.7 |
| 90 | 3.5 |
| 120 | 1.9 |
| 150 | 0.0 |
| 180 | 1.3 |
| 210 | 2.8 |
| 240 | 1.0 |
| 270 | 0.2 |
| 300 | 1.7 |
| 330 | 3.4 |

### O=NCCCl

| N2-C3-C4-Cl5 angle (degrees) | torsional energy (kcal/mol) |
| --- | --- |
| 0 | 6.5 |
| 30 | 3.7 |
| 60 | 0.2 |
| 90 | 0.9 |
| 120 | 2.9 |
| 150 | 1.4 |
| 180 | 0.6 |
| 210 | 1.4 |
| 240 | 2.9 |
| 270 | 0.9 |
| 300 | 0.2 |
| 330 | 3.7 |